Computed acidities of COc1cccc(C=CCC#N)c1 (isolated molecules, 298.15 K, ±0.6 kcal/mol)

{"ion_formed": "COc1cccc(C=C[CH-]C#N)c1", "atom": "C", "deprotonation_enthalpy_kcal_per_mol": 344.4}